Calculated positions (Å), a relaxed molecule. Atoms in no particular order

{"atoms": ["C", "H", "C", "H", "H", "H", "O", "H", "C", "N", "N", "S", "H", "O", "H", "H", "H", "H", "H", "O", "C", "H", "C", "C", "C", "C", "C", "C"],
 "positions": [[-1.743, 0.171, 0.882], [4.327, 0.702, 1.173], [-0.883, -0.489, 0.01], [0.81, -1.804, -0.14], [-2.83, -0.403, -2.771], [-0.635, -1.199, -1.999], [2.708, 0.098, -1.879], [-3.643, 1.13, 1.143], [-1.294, -0.691, -1.306], [-4.613, 0.922, -1.317], [0.714, -1.088, 1.871], [3.008, -0.241, -0.52], [-4.99, 0.451, -2.122], [2.484, 0.133, 2.844], [3.951, 1.875, -0.137], [5.161, 0.59, -0.413], [0.423, -1.809, 2.511], [-5.307, 1.044, -0.6], [1.262, 1.179, 0.25], [3.383, -1.586, -0.187], [0.486, -0.932, 0.429], [-1.447, 0.332, 1.91], [1.745, -0.203, 1.959], [-3.394, 0.419, -0.867], [-2.985, 0.619, 0.452], [1.592, 0.167, 0.47], [4.238, 0.854, 0.1], [-2.53, -0.242, -1.743]]}

Bonds of each atom but hydrogen, with their lengths:
C1: C3 1.391, H22 1.082, C25 1.389
C3: C1 1.391, C9 1.393, C21 1.499
O7: S12 1.432
C9: C3 1.393, H6 1.083, C28 1.386
N10: H13 1.006, H18 1.005, C24 1.393
N11: H17 1.007, C21 1.468, C23 1.362
S12: O7 1.432, O20 1.435, C26 1.775, C27 1.760
O14: C23 1.201
O20: S12 1.435
C21: C3 1.499, H4 1.090, N11 1.468, C26 1.560
C23: N11 1.362, O14 1.201, C26 1.542
C24: N10 1.393, C25 1.395, C28 1.397
C25: C1 1.389, H8 1.082, C24 1.395
C26: S12 1.775, H19 1.087, C21 1.560, C23 1.542
C27: H2 1.087, S12 1.760, H15 1.087, H16 1.088
C28: H5 1.083, C9 1.386, C24 1.397

Double bonds: O7=S12, S12=O20, O14=C23
Aromatic bonds: C1:C3, C1:C25, C3:C9, C9:C28, C24:C25, C24:C28

SMILES: CS(=O)(=O)[C@@H]1C(=O)N[C@H]1c1ccc(N)cc1

Atoms in the order of the SMILES: C27, S12, O7, O20, C26, C23, O14, N11, C21, C3, C1, C25, C24, N10, C28, C9